Conformers (calculated, isolated molecules, atoms numbered as in the SMILES, hydrogens last, ±0.1 kcal/mol)

COC(=O)[C@@H](O)[C@@H](C[C@](C)(F)CCl)c1cc([Si](C)(C)C)cnn1

conformer,shape,relative energy (kcal/mol)
1,C1-O2-C3-O4 -8°; O2-C3-C5-O6 153°; C3-C5-O6-H28 20°; C3-C5-C7-C8 -62°; C5-C7-C8-C9 -156°; hydrogen bond O6-H···O4 2.13 Å,0.00
2,C1-O2-C3-O4 0°; O2-C3-C5-O6 169°; C3-C5-O6-H28 72°; C3-C5-C7-C8 -176°; C5-C7-C8-C9 -156°; hydrogen bond O6-H···N23 2.07 Å,0.00
3,C1-O2-C3-O4 7°; O2-C3-C5-O6 -26°; C3-C5-O6-H28 30°; C3-C5-C7-C8 169°; C5-C7-C8-C9 -176°,1.00
4,C1-O2-C3-O4 0°; O2-C3-C5-O6 176°; C3-C5-O6-H28 65°; C3-C5-C7-C8 178°; C5-C7-C8-C9 -99°; hydrogen bond O6-H···N23 2.02 Å,1.01
5,C1-O2-C3-O4 0°; O2-C3-C5-O6 6°; C3-C5-O6-H28 -25°; C3-C5-C7-C8 179°; C5-C7-C8-C9 -170°,1.79

COC(=O)[C@@H](O)[C@H](C[C@](C)(F)CCl)c1cc([Si](C)(C)C)cnn1

conformer,shape,relative energy (kcal/mol)
1,C1-O2-C3-O4 -2°; O2-C3-C5-O6 176°; C3-C5-O6-H28 2°; C3-C5-C7-C8 -64°; C5-C7-C8-C9 174°; hydrogen bond O6-H···O4 2.02 Å,0.00
2,C1-O2-C3-O4 -8°; O2-C3-C5-O6 171°; C3-C5-O6-H28 6°; C3-C5-C7-C8 76°; C5-C7-C8-C9 63°; hydrogen bond O6-H···O4 2.00 Å,2.15
3,C1-O2-C3-O4 -3°; O2-C3-C5-O6 176°; C3-C5-O6-H28 -1°; C3-C5-C7-C8 -64°; C5-C7-C8-C9 146°; hydrogen bond O6-H···O4 2.02 Å,2.56
4,C1-O2-C3-O4 4°; O2-C3-C5-O6 19°; C3-C5-O6-H28 54°; C3-C5-C7-C8 70°; C5-C7-C8-C9 120°; hydrogen bond O6-H···N23 2.15 Å,4.51
5,C1-O2-C3-O4 0°; O2-C3-C5-O6 30°; C3-C5-O6-H28 -39°; C3-C5-C7-C8 -66°; C5-C7-C8-C9 176°,5.09